## Conformers, computed (gas phase, atoms numbered as in the SMILES, hydrogens last, ±0.1 kcal/mol)

### C=C(C)[C@@H]1CCC=C[C@@H]1C1CC1

conformer  shape                                  energy above the lowest (kcal/mol)
1          C1-C2-C4-C5 17°; C8-C9-C10-C11 143°    0.00
2          C1-C2-C4-C5 -142°; C8-C9-C10-C11 78°   0.40
3          C1-C2-C4-C5 -115°; C8-C9-C10-C11 154°  2.19
4          C1-C2-C4-C5 93°; C8-C9-C10-C11 -21°    3.33
5          C1-C2-C4-C5 -115°; C8-C9-C10-C11 47°   3.80

### CC(C)(C)OC(=O)Cc1ocnc1CC(=O)c1cocn1

conformer  shape                                                                                        energy above the lowest (kcal/mol)
1          C1-C2-O5-C6 63°; C2-O5-C6-O7 1°; O5-C6-C8-C9 73°; C6-C8-C9-O10 109°; N12-C13-C14-C15 136°    0.00
2          C1-C2-O5-C6 -179°; C2-O5-C6-O7 2°; O5-C6-C8-C9 79°; C6-C8-C9-O10 109°; N12-C13-C14-C15 133°  0.02
3          C1-C2-O5-C6 -65°; C2-O5-C6-O7 2°; O5-C6-C8-C9 20°; C6-C8-C9-O10 118°; N12-C13-C14-C15 149°   0.16
4          C1-C2-O5-C6 62°; C2-O5-C6-O7 4°; O5-C6-C8-C9 95°; C6-C8-C9-O10 -103°; N12-C13-C14-C15 -66°   1.19
5          C1-C2-O5-C6 60°; C2-O5-C6-O7 4°; O5-C6-C8-C9 169°; C6-C8-C9-O10 126°; N12-C13-C14-C15 130°   1.27

### C=CN1C[C@@H]1C#N

conformer  shape              energy above the lowest (kcal/mol)
1          C1-C2-N3-C4 40°    0.00
2          C1-C2-N3-C4 -42°   0.05
3          C1-C2-N3-C4 -149°  2.12
4          C1-C2-N3-C4 149°   2.19

### CC(=O)O[C@@H](CN)Cc1ccncc1

conformer  shape                                                                                       energy above the lowest (kcal/mol)
1          C1-C2-O4-C5 -180°; C2-O4-C5-C6 157°; O4-C5-C6-N7 -63°; C5-C6-N7-H21 69°; O4-C5-C8-C9 170°   0.00
2          C1-C2-O4-C5 178°; C2-O4-C5-C6 87°; O4-C5-C6-N7 63°; C5-C6-N7-H21 -65°; O4-C5-C8-C9 176°     0.17
3          C1-C2-O4-C5 178°; C2-O4-C5-C6 86°; O4-C5-C6-N7 -172°; C5-C6-N7-H21 77°; O4-C5-C8-C9 67°     0.26
4          C1-C2-O4-C5 174°; C2-O4-C5-C6 117°; O4-C5-C6-N7 -61°; C5-C6-N7-H21 -56°; O4-C5-C8-C9 60°    0.32
5          C1-C2-O4-C5 180°; C2-O4-C5-C6 84°; O4-C5-C6-N7 -178°; C5-C6-N7-H21 -169°; O4-C5-C8-C9 -65°  0.46

### CNc1nnc(OC)o1

conformer  shape                               energy above the lowest (kcal/mol)
1          C1-N2-C3-N4 -13°; N5-C6-O7-C8 0°    0.00
2          C1-N2-C3-N4 143°; N5-C6-O7-C8 0°    1.14
3          C1-N2-C3-N4 12°; N5-C6-O7-C8 179°   4.62
4          C1-N2-C3-N4 141°; N5-C6-O7-C8 148°  5.53

### C#CCOC(=S)CC#CC

conformer  shape                                                energy above the lowest (kcal/mol)
1          C2-C3-O4-C5 -180°; C3-O4-C5-S6 2°; O4-C5-C7-C8 66°   0.00
2          C2-C3-O4-C5 80°; C3-O4-C5-S6 0°; O4-C5-C7-C8 -62°    0.41
3          C2-C3-O4-C5 79°; C3-O4-C5-S6 4°; O4-C5-C7-C8 67°     0.50
4          C2-C3-O4-C5 79°; C3-O4-C5-S6 4°; O4-C5-C7-C8 69°     0.50
5          C2-C3-O4-C5 74°; C3-O4-C5-S6 -171°; O4-C5-C7-C8 69°  6.14